Acidities, calculated (isolated molecules, 298.15 K, ±2 kJ/mol)

C=CC1(N(C)C)CC(OC)c2n[nH]nc21:

{"ion_formed": "C=CC1(N(C)C)CC(OC)c2n[n-]nc21", "atom": "N", "deprotonation_enthalpy_kj_per_mol": 1411}

O=C(CS)Nc1cccc([N+](=O)[O-])c1:

{"ion_formed": "O=C(C[S-])Nc1cccc([N+](=O)[O-])c1", "atom": "S", "deprotonation_enthalpy_kj_per_mol": 1375}
{"ion_formed": "O=C(CS)[N-]c1cccc([N+](=O)[O-])c1", "atom": "N", "deprotonation_enthalpy_kj_per_mol": 1389}
{"ion_formed": "O=C([CH-]S)Nc1cccc([N+](=O)[O-])c1", "atom": "C", "deprotonation_enthalpy_kj_per_mol": 1446}

C#CC(N)C(=O)NCCl:

{"ion_formed": "C#CC(N)C(=O)[N-]CCl", "atom": "N", "deprotonation_enthalpy_kj_per_mol": 1433}
{"ion_formed": "C#C[C-](N)C(=O)NCCl", "atom": "C", "deprotonation_enthalpy_kj_per_mol": 1446}
{"ion_formed": "[C-]#CC(N)C(=O)NCCl", "atom": "C", "deprotonation_enthalpy_kj_per_mol": 1506}

CCCC(=O)CNC(C)=O:

{"ion_formed": "CCCC(=O)[CH-]NC(C)=O", "atom": "C", "deprotonation_enthalpy_kj_per_mol": 1473}
{"ion_formed": "CCCC(=O)C[N-]C(C)=O", "atom": "N", "deprotonation_enthalpy_kj_per_mol": 1475}
{"ion_formed": "CC[CH-]C(=O)CNC(C)=O", "atom": "C", "deprotonation_enthalpy_kj_per_mol": 1483}
{"ion_formed": "[CH2-]C(=O)NCC(=O)CCC", "atom": "C", "deprotonation_enthalpy_kj_per_mol": 1549}

C#Cc1cc(NC(C)=O)cc(C(C)(C)C)c1:

{"ion_formed": "C#Cc1cc([N-]C(C)=O)cc(C(C)(C)C)c1", "atom": "N", "deprotonation_enthalpy_kj_per_mol": 1442}
{"ion_formed": "C#Cc1cc(NC([CH2-])=O)cc(C(C)(C)C)c1", "atom": "C", "deprotonation_enthalpy_kj_per_mol": 1523}
{"ion_formed": "[C-]#Cc1cc(NC(C)=O)cc(C(C)(C)C)c1", "atom": "C", "deprotonation_enthalpy_kj_per_mol": 1539}

O=Cc1ccc(S)nn1:

{"ion_formed": "O=Cc1ccc([S-])nn1", "atom": "S", "deprotonation_enthalpy_kj_per_mol": 1354}

NC(=O)C1CCC(OC(F)(F)F)C1=O:

{"ion_formed": "NC(=O)[C-]1CCC(OC(F)(F)F)C1=O", "atom": "C", "deprotonation_enthalpy_kj_per_mol": 1376}
{"ion_formed": "NC(=O)C1CC[C-](OC(F)(F)F)C1=O", "atom": "C", "deprotonation_enthalpy_kj_per_mol": 1420}
{"ion_formed": "[NH-]C(=O)C1CCC(OC(F)(F)F)C1=O", "atom": "N", "deprotonation_enthalpy_kj_per_mol": 1468}